Bonds broken and formed (computed, isolated molecules, 298.15 K, bond dissociation enthalpies in kcal/mol, machine-learned potential, ±0.5 kcal/mol):

O=[N+]([O-])CF + CCl → CC(F)[N+](=O)[O-] + Cl
Broken: C-H in O=[N+]([O-])CF 98.8, C-Cl in CCl 83.6
Formed: C-C in CC(F)[N+](=O)[O-] 93.5, H-Cl in Cl 103.0
ΔH = 182.4 - 196.5 = -14.1 kcal/mol

CS(=O)(=O)CC=CCF + [H][H] → C=CCF + CS(C)(=O)=O
Broken: C-C in CS(=O)(=O)CC=CCF 105.1, H-H in [H][H] 104.1
Formed: C-H in C=CCF 111.7, C-H in CS(C)(=O)=O 104.6
ΔH = 209.2 - 216.3 = -7.1 kcal/mol

CC(C)(N)CN + [H][H] → C + CC(N)CN
Broken: C-C in CC(C)(N)CN 81.3, H-H in [H][H] 104.1
Formed: C-H in C 104.7, C-H in CC(N)CN 90.3
ΔH = 185.4 - 195.0 = -9.6 kcal/mol

COc1nc(SC)cs1 + [H][H] → C + CSc1csc(O)n1
Broken: C-O in COc1nc(SC)cs1 52.5, H-H in [H][H] 104.1
Formed: C-H in C 104.7, O-H in CSc1csc(O)n1 74.2
ΔH = 156.6 - 178.9 = -22.3 kcal/mol

C=C(C=CBr)C(=O)O + [H][H] → C=CC=CBr + O=CO
Broken: C-C in C=C(C=CBr)C(=O)O 91.8, H-H in [H][H] 104.1
Formed: C-H in C=CC=CBr 100.7, C-H in O=CO 98.4
ΔH = 195.9 - 199.1 = -3.2 kcal/mol